Distorted molecules, calculated positions (Å) and forces (eV/Å, ±0.009). Atoms in the order of the SMILES, hydrogens last

## C/N=C(/CS)c1ccc(Cl)cc1

Energy above the relaxed shape: 1.071 eV

| atom | x (Å) | y (Å) | z (Å) | Fx (eV/Å) | Fy (eV/Å) | Fz (eV/Å) |
| --- | --- | --- | --- | --- | --- | --- |
| C1 | 0.090 | -1.079 | 2.423 | 0.082 | -0.121 | 0.002 |
| N2 | -0.685 | -1.651 | 1.338 | -0.347 | 0.222 | -0.021 |
| C3 | -0.693 | -1.106 | 0.186 | 1.945 | 0.424 | 0.094 |
| C4 | -1.592 | -1.741 | -0.844 | 0.081 | 0.289 | -0.071 |
| S5 | -3.243 | -0.973 | -0.875 | -0.018 | -0.019 | -0.001 |
| C6 | 0.284 | 0.065 | -0.234 | -14.226 | 0.452 | -0.846 |
| C7 | 1.510 | 0.007 | -0.182 | 9.185 | -1.013 | 0.598 |
| C8 | 2.295 | 1.071 | -0.607 | 0.617 | 1.242 | -0.478 |
| C9 | 1.675 | 2.215 | -1.091 | 0.936 | -0.612 | 0.276 |
| Cl10 | 2.643 | 3.550 | -1.612 | -0.019 | 0.025 | -0.019 |
| C11 | 0.291 | 2.304 | -1.161 | -1.115 | -0.263 | 0.094 |
| C12 | -0.483 | 1.230 | -0.742 | 2.543 | -0.407 | 0.254 |
| H13 | 0.934 | -1.736 | 2.638 | -0.001 | 0.018 | 0.013 |
| H14 | 0.466 | -0.072 | 2.233 | -0.011 | -0.010 | -0.019 |
| H15 | -0.537 | -1.066 | 3.312 | -0.002 | 0.006 | -0.001 |
| H16 | -1.696 | -2.799 | -0.622 | 0.023 | 0.023 | 0.023 |
| H17 | -1.198 | -1.615 | -1.851 | -0.003 | 0.005 | -0.011 |
| H18 | -3.521 | -1.238 | 0.407 | 0.000 | -0.001 | -0.007 |
| H19 | 1.987 | -0.888 | 0.196 | 0.215 | 0.007 | 0.000 |
| H20 | 3.372 | 1.017 | -0.566 | 0.001 | 0.050 | -0.019 |
| H21 | -0.169 | 3.204 | -1.540 | 0.008 | 0.064 | -0.026 |
| H22 | -1.561 | 1.293 | -0.798 | 0.111 | -0.382 | 0.162 |

## C#CC/C=C\C=N/c1cccs1

Energy above the relaxed shape: 0.282 eV

| atom | x (Å) | y (Å) | z (Å) | Fx (eV/Å) | Fy (eV/Å) | Fz (eV/Å) |
| --- | --- | --- | --- | --- | --- | --- |
| C1 | -3.075 | -4.013 | 0.894 | -0.007 | -0.029 | 0.014 |
| C2 | -2.826 | -2.923 | 0.447 | 0.028 | 0.026 | 0.002 |
| C3 | -2.504 | -1.594 | -0.075 | 0.224 | 0.057 | -0.088 |
| C4 | -1.467 | -0.907 | 0.769 | 1.886 | 1.032 | 0.265 |
| C5 | -0.243 | -0.374 | 0.403 | -4.429 | -3.448 | -3.869 |
| C6 | 0.235 | -0.568 | -1.006 | 0.382 | 0.628 | 1.209 |
| N7 | 1.227 | 0.056 | -1.533 | -0.036 | -0.038 | -0.239 |
| C8 | 1.830 | 1.117 | -0.868 | 0.062 | -0.019 | -0.028 |
| C9 | 1.287 | 2.190 | -0.202 | -0.042 | -0.007 | -0.012 |
| C10 | 2.270 | 3.121 | 0.223 | 0.033 | 0.022 | 0.018 |
| C11 | 3.536 | 2.744 | -0.123 | 0.014 | 0.015 | 0.003 |
| S12 | 3.545 | 1.274 | -1.001 | -0.019 | -0.011 | 0.010 |
| H13 | -3.296 | -4.977 | 1.282 | 0.001 | 0.012 | -0.005 |
| H14 | -3.415 | -0.991 | -0.074 | 0.012 | 0.025 | 0.009 |
| H15 | -2.187 | -1.676 | -1.112 | -0.018 | -0.011 | -0.025 |
| H16 | -1.726 | -0.797 | 1.816 | -0.154 | -0.055 | 0.030 |
| H17 | 0.340 | 0.101 | 1.055 | 2.174 | 1.783 | 2.513 |
| H18 | -0.209 | -1.335 | -1.633 | -0.101 | 0.030 | 0.200 |
| H19 | 0.224 | 2.316 | -0.063 | 0.001 | 0.002 | 0.000 |
| H20 | 2.047 | 4.028 | 0.764 | 0.001 | -0.011 | -0.004 |
| H21 | 4.462 | 3.248 | 0.096 | -0.013 | -0.004 | -0.004 |